Calculated bonds broken and formed (gas phase, 298.15 K, bond dissociation enthalpies in kJ/mol, from a machine-learned potential, ±2 kJ/mol)

C#CCC=NCC(C)C + O -> CC(C)CN=CCO + C#C; broken C-C in C#CCC=NCC(C)C 471, O-H in O 496; formed C-O in CC(C)CN=CCO 356, C-H in C#C 557; ΔH 967 - 913 = 54 kJ/mol